Tautomers (computed, isolated molecules, 298.15 K, from a machine-learned potential, ±0.6 kcal/mol)

tautomer A: tautomer B, ΔH (A to B) (kcal/mol), ΔG (A to B) (kcal/mol)
CC(C#N)NC(=O)c1ccccc1: CC(C#N)N=C(O)c1ccccc1, 12.9, 13.2
Cc1nc(N=CC2CCNCC(NN)CN2)cc2ccccc12: Cc1[nH]c(=NC=C2CCNCC(NN)CN2)cc2ccccc12, 12.1, 11.3
Cc1nc(N=CC2CCNCC(NN)CN2)cc2ccccc12: C=C1NC(NC=C2CCNCC(NN)CN2)=Cc2ccccc21, 16.2, 15.6
Cc1nc(N=CC2CCNCC(NN)CN2)cc2ccccc12: Cc1nc(NC=C2CCNCC(NN)CN2)cc2ccccc12, -6.9, -7.0
Cc1nc(N=CC2CCNCC(NN)CN2)cc2ccccc12: C=C1NC(N=CC2CCNCC(NN)CN2)=Cc2ccccc21, 20.3, 20.2
CCc1cc(O)ccc1C1CC1: CC=C1CC(=O)C=CC1C1CC1, 21.9, 21.5
CCc1cc(O)ccc1C1CC1: CCC1=CC(=O)C=CC1C1CC1, 16.3, 16.3
CCc1cc(O)ccc1C1CC1: CC=C1CC(O)=CC=C1C1CC1, 26.1, 25.2
CCc1cc(O)ccc1C1CC1: CC=C1C=C(O)CC=C1C1CC1, 23.3, 22.6